Geometry and vibrations of COP(OC)OCOC(F)(F)F, C4H8F3O4P (computed, isolated molecules, Å, at the energy minimum)

20
C4H8F3O4P
C -0.499 2.254 0.041
O -1.113 1.342 -0.871
P -1.585 -0.079 -0.263
O -2.043 -0.772 -1.619
C -1.243 -0.726 -2.810
O -0.076 -0.750 -0.058
C 0.194 -1.375 1.150
O 0.727 -0.454 2.106
C 2.055 -0.261 2.066
F 2.370 0.613 3.005
F 2.738 -1.388 2.293
F 2.479 0.212 0.892
H -0.510 3.231 -0.431
H -1.054 2.301 0.980
H 0.526 1.950 0.243
H -0.216 -1.002 -2.586
H -1.679 -1.442 -3.499
H -1.272 0.272 -3.237
H -0.708 -1.753 1.625
H 0.909 -2.174 0.973

Harmonic vibrations (cm^-1): 19, 29, 42, 78, 87, 96, 126, 133, 176, 192, 267, 296, 336, 380, 417, 445, 502, 557, 607, 652, 683, 721, 796, 801, 856, 1054, 1079, 1091, 1122, 1173, 1183, 1188, 1204, 1210, 1217, 1266, 1311, 1350, 1463, 1476, 1483, 1505, 1508, 1515, 1518, 1529, 3035, 3062, 3084, 3117, 3149, 3154, 3159, 3166
Zero-point energy: 3.823 eV
Entropy at 298.15 K (vibrations below 60 cm^-1 counted as 60): 499.3 J/(mol K)
Rotational constants (GHz): 1.610, 0.434, 0.395